## Calculated geometry (gas phase, Å, at the energy minimum)

### O=C(Nc1cccnc1)Nc1nccnc1OC(F)(F)F, C11H8F3N5O2

Rotational constants (GHz): 0.804, 0.129, 0.114

29
C11H8F3N5O2
O -0.8782 2.2687 -0.8331
C -0.4454 1.2215 -0.3992
N 0.2389 1.0459 0.7561
C 0.5832 2.0450 1.6769
C 0.2635 3.3940 1.5520
C 0.6851 4.2502 2.5619
C 1.3960 3.7481 3.6417
N 1.7061 2.4536 3.7682
C 1.3036 1.6355 2.8035
N -0.6592 0.0492 -1.1490
C -0.2953 -1.2538 -0.9222
N 0.3773 -1.6184 0.1522
C 0.6872 -2.9237 0.2836
C 0.3251 -3.8551 -0.6558
N -0.3637 -3.4955 -1.7616
C -0.6568 -2.2419 -1.8786
O -1.3537 -1.7561 -2.9582
C -1.7708 -2.6152 -3.9397
F -2.6002 -3.5330 -3.4769
F -2.4101 -1.8738 -4.8247
F -0.7581 -3.2135 -4.5400
H 0.5244 0.0932 0.9592
H -0.2903 3.7484 0.6996
H 0.4588 5.3050 2.5064
H 1.7320 4.3996 4.4367
H 1.5620 0.5878 2.9188
H -1.1712 0.2354 -1.9959
H 1.2374 -3.2010 1.1703
H 0.5723 -4.9001 -0.5523

### CS(=O)(=O)[C@@H]1CCC=C1c1ccc(N)cc1, C12H15NO2S

Rotational constants (GHz): 0.938, 0.303, 0.266

31
C12H15NO2S
C -1.3360 1.0590 -1.8889
S 0.3598 1.3488 -2.2900
O 0.8161 0.2579 -3.1052
O 0.4635 2.6939 -2.7850
C 1.2563 1.2963 -0.7276
C 2.7573 1.4089 -1.0577
C 3.2698 -0.0405 -1.0686
C 2.2502 -0.7607 -0.2361
C 1.1395 -0.0383 -0.0298
C -0.0567 -0.4563 0.7142
C -0.7914 0.4526 1.4803
C -1.9178 0.0583 2.1869
C -2.3529 -1.2679 2.1454
N -3.5226 -1.6542 2.7969
C -1.6296 -2.1829 1.3761
C -0.5035 -1.7805 0.6749
H -1.8669 1.1706 -2.8320
H -1.4551 0.0554 -1.4928
H -1.6709 1.8068 -1.1755
H 0.8777 2.1473 -0.1617
H 3.2320 1.9652 -0.2506
H 2.9400 1.9444 -1.9868
H 4.2760 -0.1216 -0.6581
H 3.2891 -0.4473 -2.0810
H 2.3977 -1.7607 0.1483
H -0.4743 1.4856 1.5405
H -2.4669 0.7824 2.7748
H -3.7729 -1.0796 3.5838
H -3.5721 -2.6332 3.0230
H -1.9636 -3.2108 1.3160
H 0.0286 -2.4990 0.0661

### COCC[C@@](O)(C#N)CCl, C6H10ClNO2

Rotational constants (GHz): 2.077, 0.625, 0.598

20
C6H10ClNO2
C -2.1455 0.3484 -2.0342
O -1.1203 0.6750 -1.1158
C 0.0421 -0.1131 -1.3204
C 1.0400 0.1976 -0.2264
C 0.4938 -0.0456 1.1836
O -0.5116 0.8816 1.5229
C -0.0442 -1.4286 1.2714
N -0.4940 -2.4937 1.2911
C 1.5619 0.1682 2.2523
Cl 2.8989 -0.9913 2.1258
H -2.4446 -0.6964 -1.9247
H -1.8099 0.5191 -3.0596
H -2.9914 0.9936 -1.8195
H -0.2275 -1.1744 -1.3027
H 0.4748 0.1127 -2.2998
H 1.9275 -0.4165 -0.3780
H 1.3341 1.2472 -0.2728
H -1.0646 0.9864 0.7343
H 1.9668 1.1689 2.1378
H 1.1138 0.0610 3.2345